A distorted molecule: calculated positions (pm) and forces (nN, ±0.014); atoms in the order of the SMILES, hydrogens last

**C=C(C)c1ccc(Br)o1**

Energy above the relaxed shape: 35 zJ

atom	x (pm)	y (pm)	z (pm)	Fx (nN)	Fy (nN)	Fz (nN)
C1	185.5	123.8	-16.1	1.801	2.701	0.254
C2	59.6	101.6	14.2	-2.646	-1.782	-0.025
C3	-31.4	207.1	72.6	-2.551	-3.846	-0.528
C4	-1.9	-31.4	-12.0	0.737	1.793	0.715
C5	-126.8	-79.5	10.1	-1.380	1.078	0.949
C6	-125.9	-215.8	-31.0	-1.088	-0.557	0.386
C7	0.9	-238.1	-72.9	-1.574	-2.145	-0.283
Br8	77.9	-391.5	-140.4	0.246	-0.346	-0.168
O9	77.2	-132.0	-63.6	1.180	2.494	0.251
H10	224.1	226.2	3.2	0.012	-1.595	-0.411
H11	248.3	48.5	-58.9	0.456	-0.241	-0.197
H12	-118.6	222.6	6.9	0.525	-0.010	0.275
H13	-72.4	174.1	169.1	0.244	0.049	-0.340
H14	16.4	297.1	86.9	1.921	3.073	0.332
H15	-210.7	-23.7	57.0	1.373	-0.890	-0.953
H16	-209.1	-285.4	-24.7	0.742	0.226	-0.259

Bond to hydrogen, length, relaxed length, force on H away from its neighbour:
C1–H10 111.1 108.0 -1.537
C1–H11 107.0 108.0 0.516
C3–H12 110.3 109.0 -0.580
C3–H13 109.9 109.0 -0.404
C3–H14 102.9 108.6 3.626
C5–H15 111.1 107.6 -1.885
C6–H16 108.7 107.4 -0.728